Geometry, computed (gas phase, Å, at the energy minimum):

CC(=O)Cc1ccc(CN)s1, C8H11NOS:

22
CC(=O)Cc1ccc(CN)s1 C8H11NOS
C 0.570 -0.900 -3.026
C 1.314 0.360 -2.674
O 1.449 1.273 -3.457
C 1.914 0.442 -1.275
C 0.942 0.097 -0.192
C 0.908 -1.016 0.599
C -0.205 -1.036 1.486
C -1.013 0.058 1.361
C -2.229 0.410 2.168
N -2.050 1.474 3.154
S -0.404 1.122 0.146
H -0.310 -0.998 -2.389
H 0.273 -0.870 -4.069
H 1.197 -1.772 -2.837
H 2.322 1.444 -1.154
H 2.741 -0.270 -1.226
H 1.658 -1.792 0.545
H -0.402 -1.828 2.195
H -2.550 -0.490 2.691
H -3.047 0.702 1.510
H -1.809 2.340 2.689
H -1.267 1.250 3.756

Rotational constants (GHz): 2.268, 0.501, 0.464

C=CO[C@H](/C=C/CC(=O)O)[C@@H]1CO1, C9H12O4:

25
C=CO[C@H](/C=C/CC(=O)O)[C@@H]1CO1 C9H12O4
C -1.296 -3.066 -0.463
C -2.100 -2.521 0.451
O -2.241 -1.212 0.776
C -1.464 -0.272 0.038
C -0.030 -0.280 0.468
C 0.981 -0.137 -0.384
C 2.408 -0.012 0.036
C 2.979 1.333 -0.335
O 2.373 2.238 -0.846
O 4.286 1.417 -0.020
C -2.114 1.066 0.286
C -1.407 2.321 0.047
O -1.621 1.835 1.379
H -0.599 -2.503 -1.060
H -1.336 -4.135 -0.597
H -2.767 -3.122 1.051
H -1.546 -0.502 -1.030
H 0.141 -0.334 1.536
H 0.779 -0.060 -1.447
H 3.039 -0.772 -0.429
H 2.515 -0.134 1.114
H 4.573 2.302 -0.279
H -3.195 1.049 0.203
H -1.983 3.200 -0.210
H -0.376 2.301 -0.284

Rotational constants (GHz): 1.155, 0.443, 0.342

C=CO[C@H](/C=C\CC(=O)O)[C@@H]1CO1, C9H12O4:

25
C=CO[C@H](/C=C\CC(=O)O)[C@@H]1CO1 C9H12O4
C 0.489 2.490 -1.037
C -0.316 2.772 -0.013
O -0.855 1.909 0.888
C -0.533 0.533 0.724
C -1.277 -0.048 -0.449
C -0.943 -1.148 -1.124
C 0.267 -2.007 -0.870
C 1.260 -1.830 -1.988
O 1.391 -2.552 -2.939
O 1.998 -0.708 -1.820
C -0.941 -0.123 2.017
C 0.010 -0.236 3.116
O -0.293 -1.365 2.283
H 0.834 3.311 -1.645
H 0.809 1.493 -1.294
H -0.629 3.781 0.213
H 0.548 0.419 0.606
H -2.179 0.487 -0.720
H -1.580 -1.463 -1.942
H -0.021 -3.055 -0.856
H 0.730 -1.760 0.081
H 2.579 -0.650 -2.590
H -2.002 -0.107 2.237
H 1.007 0.167 2.990
H -0.354 -0.313 4.131

Rotational constants (GHz): 1.006, 0.558, 0.424

CS(=O)(=O)[C@]12CSC[C@H]1CC[C@H]2Cn1cccn1, C12H18N2O2S2:

36
CS(=O)(=O)[C@]12CSC[C@H]1CC[C@H]2Cn1cccn1 C12H18N2O2S2
C 3.799 -0.238 0.141
S 2.272 0.626 -0.051
O 2.260 1.197 -1.369
O 2.115 1.490 1.091
C 0.947 -0.593 0.021
C 1.051 -1.447 1.295
S 1.880 -2.988 0.839
C 0.970 -2.980 -0.721
C 0.969 -1.534 -1.224
C -0.300 -1.185 -2.015
C -1.266 -0.677 -0.951
C -0.373 0.223 -0.100
C -0.974 0.692 1.221
N -2.059 1.620 0.997
C -1.969 2.957 0.824
C -3.239 3.409 0.536
C -4.032 2.248 0.551
N -3.313 1.162 0.825
H 3.838 -0.719 1.113
H 4.555 0.541 0.066
H 3.916 -0.965 -0.656
H 1.587 -0.947 2.100
H 0.053 -1.689 1.657
H 1.450 -3.659 -1.422
H -0.049 -3.328 -0.542
H 1.865 -1.362 -1.819
H -0.081 -0.386 -2.723
H -0.677 -2.040 -2.575
H -1.649 -1.501 -0.343
H -2.126 -0.144 -1.350
H -0.151 1.117 -0.691
H -0.217 1.194 1.821
H -1.392 -0.137 1.789
H -1.026 3.467 0.924
H -3.544 4.423 0.355
H -5.091 2.153 0.383

Rotational constants (GHz): 0.619, 0.248, 0.214

CS(=O)(=O)[C@]12CSC[C@H]1CC[C@@H]2Cn1cccn1, C12H18N2O2S2:

36
CS(=O)(=O)[C@]12CSC[C@H]1CC[C@@H]2Cn1cccn1 C12H18N2O2S2
C -2.575 -1.234 1.606
S -1.994 -0.241 0.262
O -2.723 0.998 0.283
O -2.063 -1.067 -0.915
C -0.258 0.115 0.618
C 0.523 -1.208 0.749
S 0.829 -1.479 2.516
C 0.971 0.304 2.759
C -0.159 0.932 1.943
C 0.074 2.407 1.550
C -0.082 2.478 0.028
C 0.344 1.087 -0.431
C 0.123 0.810 -1.910
N 0.803 -0.398 -2.335
C 0.270 -1.541 -2.817
C 1.321 -2.401 -3.056
C 2.462 -1.672 -2.680
N 2.146 -0.455 -2.242
H -3.581 -1.514 1.299
H -2.605 -0.658 2.524
H -1.949 -2.113 1.720
H 1.472 -1.121 0.221
H -0.007 -2.061 0.328
H 1.943 0.644 2.397
H 0.896 0.533 3.820
H -1.081 0.836 2.514
H -0.614 3.072 2.067
H 1.087 2.699 1.833
H 0.545 3.249 -0.418
H -1.117 2.671 -0.246
H 1.424 1.005 -0.272
H 0.536 1.644 -2.478
H -0.930 0.706 -2.161
H -0.794 -1.653 -2.920
H 1.267 -3.401 -3.445
H 3.496 -1.972 -2.712

Rotational constants (GHz): 0.502, 0.317, 0.295

CS(=O)(=O)[C@]12CSC[C@@H]1CC[C@H]2Cn1cccn1, C12H18N2O2S2:

36
CS(=O)(=O)[C@]12CSC[C@@H]1CC[C@H]2Cn1cccn1 C12H18N2O2S2
C 3.047 0.872 -1.070
S 1.387 1.388 -0.755
O 1.413 2.071 0.511
O 0.927 2.101 -1.916
C 0.293 -0.056 -0.486
C 0.928 -0.964 0.567
S 1.952 -2.182 -0.368
C 1.261 -1.757 -2.010
C 0.008 -0.985 -1.670
C -0.814 -0.175 -2.653
C -1.753 0.603 -1.704
C -1.093 0.630 -0.289
C -1.989 -0.067 0.723
N -1.485 -0.013 2.080
C -0.824 0.987 2.707
C -0.578 0.554 3.993
C -1.137 -0.734 4.044
N -1.686 -1.078 2.882
H 3.389 0.196 -0.294
H 3.604 1.808 -1.042
H 3.120 0.421 -2.053
H 0.168 -1.510 1.119
H 1.552 -0.429 1.279
H 1.047 -2.680 -2.543
H 1.971 -1.175 -2.595
H -0.675 -1.722 -1.224
H -1.368 -0.810 -3.343
H -0.192 0.506 -3.227
H -1.931 1.613 -2.063
H -2.720 0.100 -1.638
H -0.962 1.661 0.035
H -2.978 0.395 0.679
H -2.113 -1.124 0.491
H -0.545 1.893 2.199
H -0.062 1.089 4.768
H -1.159 -1.429 4.865

Rotational constants (GHz): 0.530, 0.298, 0.288